Computed effects of one substituent (isolated molecules, 298.15 K, machine-learned potential, ±0.03 eV)

**Bond dissociation enthalpy**

| substituent | molecule | product | bond dissociation enthalpy (eV) |
| --- | --- | --- | --- |
| 4-(trifluoromethyl)phenyl | C=C(C)CC(CO)c1ccc(C(F)(F)F)cc1 | C=C(C)C[C](CO)c1ccc(C(F)(F)F)cc1 + [H] | 3.836 |
| cyclopropyl | C=C(C)CC(CO)C1CC1 | C=C(C)C[C](CO)C1CC1 + [H] | 4.194 |
| 4-fluorophenyl | C=C(C)CC(CO)c1ccc(F)cc1 | C=C(C)C[C](CO)c1ccc(F)cc1 + [H] | 3.849 |
| 2-hydroxyethyl | C=C(C)CC(CO)CCO | C=C(C)C[C](CO)CCO + [H] | 4.137 |
| cyclobutyl | C=C(C)CC(CO)C1CCC1 | C=C(C)C[C](CO)C1CCC1 + [H] | 4.276 |
| allyl | C=CCC(CO)CC(=C)C | C=CC[C](CO)CC(=C)C + [H] | 4.222 |
| H | C=C(C)CCCO | C=C(C)C[CH]CO + [H] | 4.336 |

| substituent | molecule | product | bond dissociation enthalpy (eV) |
| --- | --- | --- | --- |
| propargyl | C#CCCC(CN)Oc1ccccc1 | C#CCCC([CH]N)Oc1ccccc1 + [H] | 4.003 |
| chloro | NCC(CCl)Oc1ccccc1 | N[CH]C(CCl)Oc1ccccc1 + [H] | 3.977 |
| trimethylsilyl | C[Si](C)(C)CC(CN)Oc1ccccc1 | C[Si](C)(C)CC([CH]N)Oc1ccccc1 + [H] | 4.000 |
| H | CC(CN)Oc1ccccc1 | CC([CH]N)Oc1ccccc1 + [H] | 4.051 |
| fluoromethyl | NCC(CCF)Oc1ccccc1 | N[CH]C(CCF)Oc1ccccc1 + [H] | 3.949 |
| trifluoromethyl | NCC(CC(F)(F)F)Oc1ccccc1 | N[CH]C(CC(F)(F)F)Oc1ccccc1 + [H] | 3.985 |

**Deprotonation enthalpy**

| substituent | molecule | product | deprotonation enthalpy (eV) |
| --- | --- | --- | --- |
| aminomethyl | CNCCN | C[N-]CCN | 16.771 |
| ethyl | CCCNC | CCC[N-]C | 16.966 |
| phenyl | CNCc1ccccc1 | C[N-]Cc1ccccc1 | 16.787 |
| vinyl | C=CCNC | C=CC[N-]C | 16.880 |
| trifluoromethyl | CNCC(F)(F)F | C[N-]CC(F)(F)F | 16.479 |
| dimethylamino | CNCN(C)C | C[N-]CN(C)C | 16.808 |
| hydroxy | CNCO | C[N-]CO | 16.603 |
| carbamoyl | CNCC(N)=O | C[N-]CC(N)=O | 16.386 |
| benzyl | CNCCc1ccccc1 | C[N-]CCc1ccccc1 | 16.776 |
| ethynyl | C#CCNC | C#CC[N-]C | 16.816 |
| acetyl | CNCC(C)=O | C[N-]CC(C)=O | 16.571 |
| tert-butyl | CNCC(C)(C)C | C[N-]CC(C)(C)C | 16.845 |